# Isomers of C8H15NO3, calculated (gas phase, 298.15 K, machine-learned potential, ±0.2 kcal/mol)

{"isomer": "COC(=O)[C@H]1CCC[C@@H](CO)N1", "relative_enthalpy_kcal_per_mol": 0.0}
{"isomer": "COC(=O)[C@H]1CCC[C@H](CO)N1", "relative_enthalpy_kcal_per_mol": 1.2}